# Calculated conformers (isolated molecules, atoms numbered as in the SMILES, hydrogens last, machine-learned potential, ±0.1 kcal/mol)

## O=C(Nc1ccccc1)N[C@H]1SCC[C@H]2SCCC[C@H]21

conformer	shape	relative energy (kcal/mol)
1	O1-C2-N3-C4 -172°; C2-N3-C4-C5 -61°; O1-C2-N10-C11 13°; C2-N10-C11-S12 96°; N10 on C11 equatorial; S16 on C15 equatorial; C19 on C20 axial; C14 on C15 axial; C11 on C20 equatorial	0.00
2	O1-C2-N3-C4 0°; C2-N3-C4-C5 -165°; O1-C2-N10-C11 -8°; C2-N10-C11-S12 158°; N10 on C11 equatorial; S16 on C15 equatorial; C19 on C20 axial; C14 on C15 axial; C11 on C20 equatorial	0.78
3	O1-C2-N3-C4 2°; C2-N3-C4-C5 -10°; O1-C2-N10-C11 12°; C2-N10-C11-S12 67°	2.79
4	O1-C2-N3-C4 -1°; C2-N3-C4-C5 8°; O1-C2-N10-C11 -8°; C2-N10-C11-S12 118°	3.27
5	O1-C2-N3-C4 0°; C2-N3-C4-C5 -14°; O1-C2-N10-C11 168°; C2-N10-C11-S12 76°	5.02

## O=C(Nc1ccccc1)N[C@H]1SCC[C@H]2SCCC[C@@H]21

conformer	shape	relative energy (kcal/mol)
1	O1-C2-N3-C4 -173°; C2-N3-C4-C5 123°; O1-C2-N10-C11 8°; C2-N10-C11-S12 114°; N10 on C11 equatorial; S16 on C15 equatorial; C19 on C20 equatorial; C14 on C15 equatorial; C11 on C20 equatorial	0.00
2	O1-C2-N3-C4 1°; C2-N3-C4-C5 -24°; O1-C2-N10-C11 163°; C2-N10-C11-S12 86°; N10 on C11 equatorial; S16 on C15 equatorial; C19 on C20 equatorial; C14 on C15 equatorial; C11 on C20 equatorial	0.30
3	O1-C2-N3-C4 5°; C2-N3-C4-C5 176°; O1-C2-N10-C11 10°; C2-N10-C11-S12 119°; N10 on C11 equatorial; S16 on C15 equatorial; C19 on C20 equatorial; C14 on C15 equatorial; C11 on C20 equatorial	0.30
4	O1-C2-N3-C4 0°; C2-N3-C4-C5 -18°; O1-C2-N10-C11 168°; C2-N10-C11-S12 82°; N10 on C11 equatorial; S16 on C15 equatorial; C19 on C20 equatorial; C14 on C15 equatorial; C11 on C20 equatorial	0.30
5	O1-C2-N3-C4 4°; C2-N3-C4-C5 -176°; O1-C2-N10-C11 -148°; C2-N10-C11-S12 -83°; N10 on C11 equatorial; S16 on C15 equatorial; C19 on C20 equatorial; C14 on C15 equatorial; C11 on C20 equatorial	0.70

## O=C(Nc1ccccc1)N[C@H]1SCC[C@@H]2SCCC[C@H]12

conformer	shape	relative energy (kcal/mol)
1	O1-C2-N3-C4 0°; C2-N3-C4-C5 -12°; O1-C2-N10-C11 149°; C2-N10-C11-S12 80°; N10 on C11 axial; S16 on C15 equatorial; C19 on C20 axial; C14 on C15 axial; C11 on C20 equatorial	0.00
2	O1-C2-N3-C4 -178°; C2-N3-C4-C5 -50°; O1-C2-N10-C11 10°; C2-N10-C11-S12 152°; N10 on C11 axial; S16 on C15 equatorial; C19 on C20 axial; C14 on C15 axial; C11 on C20 equatorial	0.12
3	O1-C2-N3-C4 0°; C2-N3-C4-C5 -9°; O1-C2-N10-C11 10°; C2-N10-C11-S12 153°; N10 on C11 axial; S16 on C15 equatorial; C19 on C20 axial; C14 on C15 axial; C11 on C20 equatorial	0.39

## O=C(Nc1ccccc1)N[C@H]1SCC[C@@H]2SCCC[C@@H]12

conformer	shape	relative energy (kcal/mol)
1	O1-C2-N3-C4 172°; C2-N3-C4-C5 132°; O1-C2-N10-C11 -24°; C2-N10-C11-S12 -63°; N10 on C11 axial; S16 on C15 equatorial; C19 on C20 equatorial; C14 on C15 equatorial; C11 on C20 equatorial	0.00
2	O1-C2-N3-C4 5°; C2-N3-C4-C5 -15°; O1-C2-N10-C11 13°; C2-N10-C11-S12 131°	0.27
3	O1-C2-N3-C4 2°; C2-N3-C4-C5 -17°; O1-C2-N10-C11 13°; C2-N10-C11-S12 128°	0.27
4	O1-C2-N3-C4 0°; C2-N3-C4-C5 0°; O1-C2-N10-C11 -14°; C2-N10-C11-S12 -66°; N10 on C11 axial; S16 on C15 equatorial; C19 on C20 equatorial; C14 on C15 equatorial; C11 on C20 equatorial	0.43
5	O1-C2-N3-C4 12°; C2-N3-C4-C5 0°; O1-C2-N10-C11 -131°; C2-N10-C11-S12 -76°	2.39

## C=C[C@H](O/C=C\[C@H]1CO1)C(F)F

conformer	shape	relative energy (kcal/mol)
1	C1-C2-C3-O4 4°; C2-C3-O4-C5 81°; C3-O4-C5-C6 -176°; C5-C6-C7-C8 149°; C2-C3-C10-F11 -171°	0.00
2	C1-C2-C3-O4 -125°; C2-C3-O4-C5 70°; C3-O4-C5-C6 169°; C5-C6-C7-C8 151°; C2-C3-C10-F11 -68°	0.39
3	C1-C2-C3-O4 -125°; C2-C3-O4-C5 73°; C3-O4-C5-C6 167°; C5-C6-C7-C8 148°; C2-C3-C10-F11 -57°	0.78
4	C1-C2-C3-O4 0°; C2-C3-O4-C5 149°; C3-O4-C5-C6 -179°; C5-C6-C7-C8 62°; C2-C3-C10-F11 -175°	1.81
5	C1-C2-C3-O4 -16°; C2-C3-O4-C5 -61°; C3-O4-C5-C6 -180°; C5-C6-C7-C8 150°; C2-C3-C10-F11 50°	1.92

## C#C[C@H](CCl)c1ccccc1

conformer	shape	relative energy (kcal/mol)
1	C2-C3-C4-Cl5 172°; C2-C3-C6-C7 44°	0.00
2	C2-C3-C4-Cl5 -64°; C2-C3-C6-C7 -154°	0.81